## Geometry of COc1ccc(CCCP(C)C)cc1, C12H19OP (calculated, gas phase, Å, at the energy minimum)

33
COc1ccc(CCCP(C)C)cc1
H -2.622 -2.257 3.793
H -2.821 -0.891 0.220
C -0.585 1.636 1.154
H 1.531 -0.068 0.963
C -1.844 -0.510 0.530
C -1.414 -3.184 1.173
C 4.046 0.146 -3.156
C -2.743 -1.531 2.989
H 1.098 2.743 -3.065
H -1.247 -3.957 1.923
C 1.429 0.556 0.083
H -2.370 1.489 -0.037
C 0.407 1.494 0.033
H 4.737 0.349 -2.335
H -0.665 -3.306 0.391
P -1.231 -1.528 1.943
H 3.647 -0.864 -3.049
H -0.484 3.025 -1.184
H -0.749 2.694 1.366
H -1.153 -0.673 -0.302
C 1.177 2.132 -2.178
C 0.299 2.280 -1.120
C 2.325 0.389 -0.975
H -2.885 -0.552 3.447
H -3.633 -1.785 2.411
O 3.009 1.105 -3.201
H 3.108 -0.350 -0.894
H -2.405 -3.321 0.737
C 2.196 1.179 -2.111
C -1.936 0.986 0.830
H -2.623 1.157 1.663
H 4.573 0.229 -4.100
H -0.172 1.187 2.058

Rotational constants (GHz): 1.177, 0.275, 0.240